Geometry (calculated, gas phase, Å, at the energy minimum)

**C=C[C@H]1[C@H]2CC[C@@H](C(=O)NC(=O)OC)N[C@@H]12, C11H16N2O3**

32
C11H16N2O3
C -2.684 3.795 1.338
C -2.006 2.664 1.133
C -1.752 1.673 2.193
C -1.746 0.183 1.934
C -1.788 -0.409 0.544
C -0.469 -1.138 0.315
C 0.710 -0.131 0.335
C 0.904 0.392 -1.072
O 0.512 1.481 -1.435
N 1.532 -0.417 -2.014
C 2.099 -1.666 -1.868
O 2.101 -2.347 -0.878
O 2.656 -2.014 -3.039
C 3.283 -3.302 -3.023
N 0.502 1.024 1.204
C -0.456 0.887 2.260
H -3.090 4.039 2.311
H -2.848 4.501 0.538
H -1.617 2.465 0.141
H -2.147 1.960 3.159
H -2.180 -0.429 2.714
H -1.930 0.357 -0.219
H -2.625 -1.100 0.453
H -0.466 -1.695 -0.621
H -0.317 -1.866 1.112
H 1.611 -0.669 0.621
H 1.610 0.005 -2.926
H 2.561 -4.070 -2.760
H 3.654 -3.452 -4.030
H 4.099 -3.314 -2.306
H 0.327 1.839 0.637
H -0.039 0.751 3.250

Rotational constants (GHz): 1.429, 0.256, 0.236

**C=C[C@H]1[C@H]2COC[C@H]2[C@H]1S(N)(=O)=O, C8H13NO3S**

26
C8H13NO3S
C 0.861 0.376 2.793
C 0.321 -0.048 1.649
C 1.028 0.062 0.339
C 1.086 -1.232 -0.540
C 0.286 -2.421 -0.045
O -1.071 -2.053 -0.227
C -1.136 -1.383 -1.478
C 0.156 -0.573 -1.604
C 0.302 0.767 -0.847
S -1.127 1.768 -0.564
N -0.495 2.963 0.373
O -1.488 2.365 -1.812
O -2.087 1.031 0.196
H 0.335 0.275 3.732
H 1.844 0.830 2.819
H -0.665 -0.492 1.643
H 2.009 0.504 0.506
H 2.090 -1.491 -0.865
H 0.434 -2.646 1.010
H 0.526 -3.310 -0.640
H -2.048 -0.796 -1.493
H -1.162 -2.117 -2.291
H 0.501 -0.530 -2.633
H 0.983 1.434 -1.371
H -0.739 3.870 0.003
H -0.742 2.848 1.346

Rotational constants (GHz): 1.065, 0.703, 0.538